# Calculated conformers (isolated molecules, atoms numbered as in the SMILES, hydrogens last, from a machine-learned potential, ±0.4 kJ/mol)

## Cc1nc(C(C)C)c(F)[nH]1

conformer	shape	relative energy (kJ/mol)
1	N3-C4-C5-C6 62°	0.0
2	N3-C4-C5-C6 -118°	4.9

## O=[N+]([O-])c1cccc(B(O)O)c1

conformer	shape	relative energy (kJ/mol)
1	O1-N2-C4-C5 -178°; C7-C8-B9-O10 0°; C8-B9-O10-H16 180°; C8-B9-O11-H17 0°	0.0
2	O1-N2-C4-C5 180°; C7-C8-B9-O10 1°; C8-B9-O10-H16 1°; C8-B9-O11-H17 -180°	2.6
3	O1-N2-C4-C5 -179°; C7-C8-B9-O10 1°; C8-B9-O10-H16 -180°; C8-B9-O11-H17 -180°	7.1

## C#C/C=C/N[C@H](C=C)c1ccc(C)cc1

conformer	shape	relative energy (kJ/mol)
1	C3-C4-N5-C6 17°; C4-N5-C6-C7 -83°; N5-C6-C7-C8 -5°; N5-C6-C9-C10 -106°	0.0
2	C3-C4-N5-C6 17°; C4-N5-C6-C7 -84°; N5-C6-C7-C8 -4°; N5-C6-C9-C10 -100°	0.0
3	C3-C4-N5-C6 -15°; C4-N5-C6-C7 -164°; N5-C6-C7-C8 117°; N5-C6-C9-C10 30°	0.8
4	C3-C4-N5-C6 5°; C4-N5-C6-C7 -168°; N5-C6-C7-C8 -123°; N5-C6-C9-C10 -150°	1.7
5	C3-C4-N5-C6 14°; C4-N5-C6-C7 -79°; N5-C6-C7-C8 131°; N5-C6-C9-C10 -123°	4.2

## C#C/C=C\N[C@H](C=C)c1ccc(C)cc1

conformer	shape	relative energy (kJ/mol)
1	C3-C4-N5-C6 -151°; C4-N5-C6-C7 -171°; N5-C6-C7-C8 -124°; N5-C6-C9-C10 -152°	0.0
2	C3-C4-N5-C6 153°; C4-N5-C6-C7 -179°; N5-C6-C7-C8 119°; N5-C6-C9-C10 -142°	0.8
3	C3-C4-N5-C6 -153°; C4-N5-C6-C7 -60°; N5-C6-C7-C8 122°; N5-C6-C9-C10 44°	1.0
4	C3-C4-N5-C6 151°; C4-N5-C6-C7 176°; N5-C6-C7-C8 -12°; N5-C6-C9-C10 56°	1.6
5	C3-C4-N5-C6 -158°; C4-N5-C6-C7 -74°; N5-C6-C7-C8 -9°; N5-C6-C9-C10 -110°	2.7

## CC(=O)N/C=C/C(=O)OCN

conformer	shape	relative energy (kJ/mol)
1	C1-C2-N4-C5 -1°; C2-N4-C5-C6 -180°; C5-C6-C7-O8 -179°; C6-C7-O9-C10 -180°; C7-O9-C10-N11 -72°	0.0
2	C1-C2-N4-C5 177°; C2-N4-C5-C6 -179°; C5-C6-C7-O8 180°; C6-C7-O9-C10 -180°; C7-O9-C10-N11 -179°	3.2
3	C1-C2-N4-C5 0°; C2-N4-C5-C6 -180°; C5-C6-C7-O8 0°; C6-C7-O9-C10 180°; C7-O9-C10-N11 180°	3.2
4	C1-C2-N4-C5 178°; C2-N4-C5-C6 180°; C5-C6-C7-O8 0°; C6-C7-O9-C10 -180°; C7-O9-C10-N11 -180°	3.7
5	C1-C2-N4-C5 -178°; C2-N4-C5-C6 0°; C5-C6-C7-O8 0°; C6-C7-O9-C10 -180°; C7-O9-C10-N11 -180°	6.5

## C[Si](C)(C)/C=C/c1cccs1

conformer	shape	relative energy (kJ/mol)
1	C1-Si2-C5-C6 -1°; C5-C6-C7-C8 180°	0.0
2	C1-Si2-C5-C6 -121°; C5-C6-C7-C8 0°	4.8
3	C1-Si2-C5-C6 180°; C5-C6-C7-C8 -180°	5.1